## Conformers, computed (isolated molecules, atoms numbered as in the SMILES, hydrogens last, ±0.1 kcal/mol)

### N#Cn1c(N(/C=N\O)C(=O)CC=O)nc(F)c1B(O)O

conformer: shape, relative energy (kcal/mol)
1: N3-C4-N5-C6 -72°; C4-N5-C6-N7 -9°; C6-N7-O8-H22 -179°; C4-N5-C9-O10 168°; N5-C9-C11-C12 91°, 0.00
2: N3-C4-N5-C6 -103°; C4-N5-C6-N7 26°; C6-N7-O8-H22 179°; C4-N5-C9-O10 177°; N5-C9-C11-C12 -88°, 1.25
3: N3-C4-N5-C6 -127°; C4-N5-C6-N7 48°; C6-N7-O8-H22 180°; C4-N5-C9-O10 -2°; N5-C9-C11-C12 132°, 3.28
4: N3-C4-N5-C6 123°; C4-N5-C6-N7 -43°; C6-N7-O8-H22 179°; C4-N5-C9-O10 1°; N5-C9-C11-C12 91°, 4.48
5: N3-C4-N5-C6 -120°; C4-N5-C6-N7 130°; C6-N7-O8-H22 -176°; C4-N5-C9-O10 -8°; N5-C9-C11-C12 -138°, 6.28

### CCO[C@]1(NN)S[C@H]2CCC[C@]21C#N

1: C1-C2-O3-C4 173°; C2-O3-C4-N5 61°; O3-C4-N5-N6 61°; C4-N5-N6-H21 -85°, 0.00
2: C1-C2-O3-C4 174°; C2-O3-C4-N5 64°; O3-C4-N5-N6 40°; C4-N5-N6-H21 -23°; hydrogen bond N6-H···O3 2.22 Å, 0.58
3: C1-C2-O3-C4 172°; C2-O3-C4-N5 60°; O3-C4-N5-N6 64°; C4-N5-N6-H21 -81°, 1.56
4: C1-C2-O3-C4 -160°; C2-O3-C4-N5 -48°; O3-C4-N5-N6 -69°; C4-N5-N6-H21 -43°, 2.04
5: C1-C2-O3-C4 159°; C2-O3-C4-N5 166°; O3-C4-N5-N6 54°; C4-N5-N6-H21 168°, 2.20

### CCO[C@]1(NN)S[C@H]2CCC[C@@]21C#N

1: C1-C2-O3-C4 172°; C2-O3-C4-N5 58°; O3-C4-N5-N6 66°; C4-N5-N6-H21 43°, 0.00
2: C1-C2-O3-C4 171°; C2-O3-C4-N5 54°; O3-C4-N5-N6 71°; C4-N5-N6-H21 -145°, 0.02
3: C1-C2-O3-C4 169°; C2-O3-C4-N5 61°; O3-C4-N5-N6 59°; C4-N5-N6-H21 -87°, 4.18

### CCO[C@]1(NN)S[C@@H]2CCC[C@]21C#N

1: C1-C2-O3-C4 175°; C2-O3-C4-N5 143°; O3-C4-N5-N6 -56°; C4-N5-N6-H21 35°, 0.00
2: C1-C2-O3-C4 -165°; C2-O3-C4-N5 -64°; O3-C4-N5-N6 -51°; C4-N5-N6-H21 -86°, 0.42
3: C1-C2-O3-C4 175°; C2-O3-C4-N5 64°; O3-C4-N5-N6 65°; C4-N5-N6-H21 31°, 0.85
4: C1-C2-O3-C4 -67°; C2-O3-C4-N5 -48°; O3-C4-N5-N6 -52°; C4-N5-N6-H21 27°, 2.22

### CCO[C@]1(NN)S[C@@H]2CCC[C@@]21C#N

1: C1-C2-O3-C4 173°; C2-O3-C4-N5 64°; O3-C4-N5-N6 41°; C4-N5-N6-H21 93°, 0.00
2: C1-C2-O3-C4 173°; C2-O3-C4-N5 60°; O3-C4-N5-N6 59°; C4-N5-N6-H21 46°, 0.17
3: C1-C2-O3-C4 -162°; C2-O3-C4-N5 -52°; O3-C4-N5-N6 -167°; C4-N5-N6-H21 -87°, 2.02
4: C1-C2-O3-C4 -169°; C2-O3-C4-N5 -56°; O3-C4-N5-N6 -70°; C4-N5-N6-H21 76°, 2.49

### CN(C)C/N=C\S(C)(=O)=O

1: C1-N2-C4-N5 -72°; N2-C4-N5-C6 -65°; N5-C6-S7-C8 91°, 0.00
2: C1-N2-C4-N5 -63°; N2-C4-N5-C6 -166°; N5-C6-S7-C8 -172°, 0.04
3: C1-N2-C4-N5 63°; N2-C4-N5-C6 180°; N5-C6-S7-C8 180°, 0.10
4: C1-N2-C4-N5 64°; N2-C4-N5-C6 165°; N5-C6-S7-C8 -84°, 0.14
5: C1-N2-C4-N5 -173°; N2-C4-N5-C6 157°; N5-C6-S7-C8 -86°, 1.19